Computed conformers (gas phase, atoms numbered as in the SMILES, hydrogens last, from a machine-learned potential, ±0.4 kJ/mol):

C=C[C@@]1(C(C)=O)[C@H](CN)c2ccccc2C[C@@H]1N:

{"conformer": "1", "shape": "C1-C2-C3-C4 45°; C2-C3-C4-C5 60°; C3-C7-C8-N9 46°; C7-C8-N9-H28 -95°; C16-C17-N18-H37 160°; hydrogen bond N18-H···O6 2.23 Å", "delta_e_kj_per_mol": 0.00}
{"conformer": "2", "shape": "C1-C2-C3-C4 40°; C2-C3-C4-C5 69°; C3-C7-C8-N9 -95°; C7-C8-N9-H28 179°; C16-C17-N18-H37 -66°; hydrogen bond N18-H···N9 2.05 Å", "delta_e_kj_per_mol": 3.52}
{"conformer": "3", "shape": "C1-C2-C3-C4 -115°; C2-C3-C4-C5 -82°; C3-C7-C8-N9 126°; C7-C8-N9-H28 -70°; C16-C17-N18-H37 63°", "delta_e_kj_per_mol": 4.70}
{"conformer": "4", "shape": "C1-C2-C3-C4 -117°; C2-C3-C4-C5 64°; C3-C7-C8-N9 157°; C7-C8-N9-H28 -166°; C16-C17-N18-H37 -53°; hydrogen bond N18-H···O6 2.26 Å", "delta_e_kj_per_mol": 4.91}
{"conformer": "5", "shape": "C1-C2-C3-C4 138°; C2-C3-C4-C5 -17°; C3-C7-C8-N9 48°; C7-C8-N9-H28 74°; C16-C17-N18-H37 51°", "delta_e_kj_per_mol": 8.05}

C=C[C@@]1(C(C)=O)[C@H](N)Cc2ccccc2[C@H]1CN:

{"conformer": "1", "shape": "C1-C2-C3-C4 95°; C2-C3-C4-C5 -78°; C3-C7-N8-H26 168°; C15-C16-C17-N18 -70°; C16-C17-N18-H37 58°; hydrogen bond N8-H···O6 2.22 Å", "delta_e_kj_per_mol": 0.00}
{"conformer": "2", "shape": "C1-C2-C3-C4 -28°; C2-C3-C4-C5 -75°; C3-C7-N8-H26 -58°; C15-C16-C17-N18 -67°; C16-C17-N18-H37 -59°; hydrogen bond N8-H···O6 2.24 Å", "delta_e_kj_per_mol": 0.96}
{"conformer": "3", "shape": "C1-C2-C3-C4 -36°; C2-C3-C4-C5 -77°; C3-C7-N8-H26 -58°; C15-C16-C17-N18 -79°; C16-C17-N18-H37 -75°; hydrogen bond N8-H···O6 2.25 Å", "delta_e_kj_per_mol": 5.00}
{"conformer": "4", "shape": "C1-C2-C3-C4 126°; C2-C3-C4-C5 34°; C3-C7-N8-H26 44°; C15-C16-C17-N18 -101°; C16-C17-N18-H37 -58°", "delta_e_kj_per_mol": 7.44}
{"conformer": "5", "shape": "C1-C2-C3-C4 35°; C2-C3-C4-C5 64°; C3-C7-N8-H26 -88°; C15-C16-C17-N18 58°; C16-C17-N18-H37 -64°", "delta_e_kj_per_mol": 7.54}